Geometry (calculated, gas phase, Å, at the energy minimum)

29
C13H13NO2
H -2.1162 1.4880 -1.1240
H 0.1216 2.3515 -1.0120
C 0.8867 -1.7121 1.5516
C -0.2913 -0.6002 -0.7514
H -1.2602 -0.3706 -3.9988
C 0.5874 1.9770 4.3081
O 0.2749 0.1962 2.8182
C 0.3016 -1.8897 -0.7950
H -0.7645 1.0780 0.5482
H -0.2569 -2.6337 -4.0656
C -1.4122 1.3567 -1.9467
H 0.7540 -3.5996 -2.0322
H 0.9729 1.2339 5.0006
H 1.3302 -3.4074 0.3415
C -0.2558 -2.0777 -3.1387
C 0.7048 1.4886 2.8971
O 1.1025 2.1253 1.9631
H -0.4653 2.1336 4.5388
H 1.1238 2.9135 4.4082
N -0.4189 2.4289 -1.8652
C -0.8529 -0.0450 -1.9413
C 0.2871 -0.4410 1.5816
H 0.2433 2.3320 -2.6243
C 0.8813 -2.4240 0.3813
H 1.3325 -2.1044 2.4539
C -0.3024 0.1063 0.4765
C -0.8297 -0.7876 -3.0970
C 0.3037 -2.6159 -2.0119
H -1.9817 1.4994 -2.8648

Structure: CC(=O)Oc1ccc2cccc(CN)c2c1

22
C6H10BN3O2
C -0.6342 1.9238 0.2605
H 2.1335 1.2053 -1.4822
N -0.7142 -2.6679 -1.4050
H -0.2558 2.8262 0.7362
H -1.2582 2.2081 -0.5931
N 0.1898 -0.5063 -1.8603
H 0.7094 2.0771 -2.0550
C -0.2190 -1.7311 -2.2031
H -0.1434 -1.9784 -3.2539
N 0.5014 1.1011 -0.1754
H -1.2435 1.3830 0.9782
O 0.5951 0.0889 2.4641
C -0.3255 -1.1197 0.4021
H -1.0976 -3.1111 0.5725
C -0.7440 -2.3445 -0.1049
C 0.1084 -0.1982 -0.5691
H -0.5743 -1.6204 3.6977
H 1.6662 2.7298 -0.7045
B -0.1672 -0.9092 1.9475
O -0.7763 -1.8002 2.7771
C 1.2945 1.8188 -1.1696
H 0.9548 0.6248 1.7401

Structure: CN(C)c1ncncc1B(O)O